**Geometry (computed, gas phase, Å, at the energy minimum)**

**O=[N+]([O-])c1nsnc1/C=N/O, C3H2N4O3S**

Rotational constants (GHz): 1.445, 0.818, 0.567

13
O=[N+]([O-])c1nsnc1/C=N/O
C -0.91 1.01 0.05
C 0.02 0.42 -0.90
C 0.91 -0.68 -0.70
H -1.51 1.86 -0.26
O -1.91 1.16 2.00
S 1.25 0.03 -2.91
O 1.85 -1.03 1.35
N 0.13 0.91 -2.13
N 1.04 -1.44 0.54
N 1.64 -1.01 -1.72
H -1.86 0.69 2.83
N -0.98 0.50 1.21
O 0.33 -2.43 0.65

**CO[C@H](NC(=O)c1ccccc1)OC(C)=O, C11H13NO4**

Rotational constants (GHz): 1.138, 0.256, 0.232

29
CO[C@H](NC(=O)c1ccccc1)OC(C)=O
H -2.04 -1.72 -2.77
C 0.33 -0.74 1.97
H -0.49 3.53 -2.39
N 0.43 0.65 -0.01
H 2.31 -0.82 1.11
H 0.21 2.41 -3.57
H 1.94 -2.48 5.03
H -2.75 -0.81 -4.12
O 0.85 2.15 -1.61
H -0.48 -1.96 5.02
C -0.45 -1.09 3.07
H -1.06 1.78 -0.93
C -1.60 0.34 -2.76
O -0.40 0.27 -2.13
O -2.32 1.30 -2.73
H -1.01 -1.21 -4.10
H 3.33 -1.90 3.06
H 1.41 0.78 0.15
C 0.41 2.99 -2.67
H -1.51 -0.87 3.04
H 1.22 3.69 -2.86
C -0.36 -0.08 0.82
C -1.87 -0.93 -3.50
C 1.49 -1.99 4.17
C -0.12 1.29 -1.16
C 0.13 -1.70 4.17
C 1.70 -1.04 1.97
O -1.56 -0.18 0.63
C 2.27 -1.66 3.07

**CC(C)(C)/C(Cc1ccc(C(F)(F)F)cc1)=N/O, C13H16F3NO**

Rotational constants (GHz): 0.880, 0.186, 0.178

34
CC(C)(C)/C(Cc1ccc(C(F)(F)F)cc1)=N/O
H 0.14 -1.38 1.64
H -0.96 -3.16 1.05
H 3.58 -1.42 -1.30
N 1.75 -1.73 -1.17
C 0.10 3.32 0.92
H 1.85 -1.09 1.36
C -0.58 -2.15 -0.85
F 0.80 5.49 0.35
H -0.31 -1.69 -2.96
C 0.84 2.74 -0.10
H -2.63 -1.52 -1.00
C -0.40 2.53 1.95
C -1.68 -1.11 -0.66
H 0.22 -3.31 -2.51
H -1.47 -0.20 -1.23
H -0.55 0.55 2.74
F -1.29 5.06 0.16
C -0.20 4.79 0.89
H -0.98 2.98 2.74
H -1.51 -2.95 -2.62
F -0.42 5.28 2.11
H -1.87 -3.79 -0.31
C 1.08 1.37 -0.10
H 1.24 3.36 -0.90
H 1.67 0.93 -0.89
C -0.16 1.16 1.94
C 0.59 0.57 0.92
H -0.15 -4.16 -0.16
O 2.93 -1.19 -0.63
C 0.85 -0.92 0.96
H -1.80 -0.82 0.39
C -0.90 -3.39 -0.01
C 0.75 -1.58 -0.39
C -0.53 -2.55 -2.33

**CC(C)(C)/C(Cc1ccc(C(F)(F)F)cc1)=N\O, C13H16F3NO**

Rotational constants (GHz): 0.941, 0.182, 0.178

34
CC(C)(C)/C(Cc1ccc(C(F)(F)F)cc1)=N\O
H -0.48 -1.52 -1.13
C -1.33 0.58 2.85
C -0.19 1.10 0.78
C 1.91 -1.33 0.14
C -3.82 0.28 2.91
H 2.14 -2.39 0.09
C 1.57 -0.83 -1.27
H 2.62 -0.84 -3.19
H -1.30 0.37 3.91
H 0.10 -1.36 -2.79
C -0.17 0.85 2.15
C 0.38 -1.65 -1.79
H 0.65 -2.71 -1.79
F -4.69 -0.43 2.17
H -3.53 0.77 0.28
C 1.21 0.65 -1.27
C 1.08 1.42 0.02
H 1.08 -1.20 0.83
H -1.45 1.27 -0.95
C -2.59 0.80 0.80
H 2.79 -0.82 0.54
C -2.55 0.54 2.17
H 1.08 2.48 -0.23
H 0.78 0.87 2.68
F -4.45 1.41 3.25
H 0.77 1.39 -4.13
C -1.42 1.08 0.11
H 3.65 -0.48 -1.80
H 3.09 -2.13 -2.07
O 0.98 0.69 -3.51
N 0.93 1.38 -2.29
C 2.81 -1.08 -2.15
F -3.61 -0.40 4.04
H 1.94 1.24 0.67

**N#CCCC[C@H](Br)Oc1ccccc1, C11H12BrNO**

Rotational constants (GHz): 1.004, 0.256, 0.217

26
N#CCCC[C@H](Br)Oc1ccccc1
H -2.50 4.15 -0.04
C 3.59 -2.87 1.46
C -3.35 1.27 -1.58
C -3.45 2.58 -1.16
C -0.01 -0.98 -0.27
H 0.64 -1.45 1.67
C -2.44 3.13 -0.37
O -0.13 0.37 -0.01
H -0.96 -1.50 -0.18
C -1.34 2.36 -0.01
N 3.73 -4.01 1.33
C -2.25 0.48 -1.23
H 1.12 -2.63 0.45
H 3.01 -1.24 2.60
H -0.55 2.77 0.60
C 2.39 -0.89 0.55
H 4.34 -0.93 1.50
H -4.30 3.18 -1.44
H 2.29 0.18 0.71
H 2.80 -1.04 -0.44
C -1.25 1.04 -0.44
C 1.03 -1.56 0.66
H -4.12 0.84 -2.20
Br 0.51 -1.31 -2.16
H -2.18 -0.53 -1.60
C 3.38 -1.43 1.59

**NN[C@H]1C[C@H]2SC[C@H]21, C5H10N2S**

Rotational constants (GHz): 2.899, 1.456, 1.221

18
NN[C@H]1C[C@H]2SC[C@H]21
H 2.55 -0.45 -0.66
C -1.10 -0.45 1.31
H 1.75 -1.71 1.36
H -1.69 -1.21 1.80
H -0.43 -1.95 -0.20
C 0.40 0.06 -0.80
H -1.46 1.42 -2.40
S 0.33 0.06 2.36
C -0.16 -0.99 0.23
H -1.74 0.38 1.02
H -1.99 0.47 -1.18
C 1.18 -0.85 1.01
H 0.43 -0.35 -1.81
N -0.20 1.36 -0.87
H -0.24 1.79 0.05
H 2.13 1.02 0.24
C 1.77 0.04 -0.08
N -1.53 1.36 -1.39